# Conformers, calculated (isolated molecules, atoms numbered as in the SMILES, hydrogens last, machine-learned potential, ±0.1 kcal/mol)

## O[C@H]1C=C[C@H](Br)C=C1

conformer: shape | ΔE (kcal/mol)
1: H9-O1-C2-C3 -62° | 0.00
2: H9-O1-C2-C3 166° | 1.74

## Sc1ccc(Br)s1

1: H8-S1-C2-C3 104° | 0.00
2: H8-S1-C2-C3 -5° | 2.29